One bond to hydrogen stretched or pressed: computed positions (Å) and forces (kJ/mol/Å, ±0.9); atoms in the order of the SMILES, hydrogens last

molecule	bond	relaxed length (Å)	length (Å)	force on H, away from its neighbour (kJ/mol/Å)	energy above the relaxed shape (kJ/mol)
O[C@@H](Cl)COc1ccccc1	O1–H12	0.965	1.253	-546.4	109.5

O[C@@H](Cl)COc1ccccc1

20
positions, forces
O -3.356 0.494 1.219 293.3 -383.4 136.4
C -2.576 1.595 0.950 10.2 -44.6 14.8
Cl -1.969 2.363 2.474 3.9 5.3 2.6
C -1.397 1.257 0.064 3.7 4.2 0.8
O -0.738 0.172 0.680 2.3 2.6 -0.4
C 0.368 -0.333 0.059 2.8 -1.2 -0.2
C 0.861 0.136 -1.153 1.0 -2.0 -0.6
C 1.997 -0.462 -1.700 -1.5 2.2 -1.3
C 2.636 -1.506 -1.050 -1.2 -0.8 3.6
C 2.134 -1.959 0.170 3.1 -1.1 -2.5
C 1.007 -1.378 0.725 -1.3 0.0 0.1
H -2.578 -0.432 1.548 -310.3 424.8 -152.4
H -3.205 2.347 0.485 -6.3 -1.8 -1.6
H -0.734 2.118 -0.038 1.6 -2.8 1.3
H -1.779 0.963 -0.917 -0.8 -0.9 -1.0
H 0.382 0.948 -1.677 -0.6 0.0 0.2
H 2.378 -0.097 -2.643 -0.2 0.1 0.1
H 3.514 -1.961 -1.482 1.1 -0.3 -0.3
H 2.627 -2.768 0.691 -0.9 0.3 -0.2
H 0.609 -1.713 1.672 0.1 -0.5 0.3